Bond dissociation enthalpy by substituent, calculated (gas phase, 298.15 K, from a machine-learned potential, ±0.5 kcal/mol)

substituent: molecule | product | bond dissociation enthalpy (kcal/mol)
- ethynyl: C#CC(C)CC | C#C[C](C)CC + [H] | 86.9
- azidocarbonyl: CCC(C)C(=O)N=[N+]=[N-] | CC[C](C)C(=O)N=[N+]=[N-] + [H] | 89.1
- azido: CCC(C)N=[N+]=[N-] | CC[C](C)N=[N+]=[N-] + [H] | 90.5
- peroxycarboxy: CCC(C)C(=O)OO | CC[C](C)C(=O)OO + [H] | 91.1
- hydroxy: CCC(C)O | CC[C](C)O + [H] | 94.3
- nitroamino: CCC(C)N[N+](=O)[O-] | CC[C](C)N[N+](=O)[O-] + [H] | 95.8
- isopropyl: CCC(C)C(C)C | CC[C](C)C(C)C + [H] | 96.6
- hydroxymethyl: CCC(C)CO | CC[C](C)CO + [H] | 97.2
- bromo: CCC(C)Br | CC[C](C)Br + [H] | 97.5
- dimethoxyphosphoryloxy: CCC(C)OP(=O)(OC)OC | CC[C](C)OP(=O)(OC)OC + [H] | 98.3
- H: CCCC | C[CH]CC + [H] | 98.7
- acetoxy: CCC(C)OC(C)=O | CC[C](C)OC(C)=O + [H] | 99.6